Reaction thermochemistry (computed, gas phase, 298.15 K, machine-learned potential, ±3 kJ/mol):

reaction: reaction enthalpy (kJ/mol) | Gibbs energy of reaction (kJ/mol) | log10 K
- Nc1cc(F)no1 + O[N+](=O)[O-] -> Nc1onc(F)c1[N+](=O)[O-] + O: -114 | -109 | 19.1
- Nc1cc(F)no1 + ClCl -> Nc1onc(F)c1Cl + Cl: -99 | -98 | 17.1
- Nc1cc(N)on1 + ClCl -> Nc1noc(N)c1Cl + Cl: -111 | -109 | 19.2
- Nc1cc(N)on1 + O[N+](=O)[O-] -> Nc1noc(N)c1[N+](=O)[O-] + O: -147 | -141 | 24.6
- Nc1cc(S)no1 + O[N+](=O)[O-] -> Nc1onc(S)c1[N+](=O)[O-] + O: -133 | -126 | 22.0
- Nc1cc(S)no1 + ClCl -> Nc1onc(S)c1Cl + Cl: -106 | -105 | 18.4